Enthalpies of isomers, calculated (isolated molecules, 298.15 K):

**C7H15NO2 (±0.8 kJ/mol)**

isomer	relative enthalpy (kJ/mol)
CN(C)[C@@H]1CO[C@H](CO)C1	2
CN(C)[C@@H]1CO[C@@H](CO)C1	0

**C11H19NO3 (±1 kJ/mol)**

isomer	relative enthalpy (kJ/mol)
CO[C@@H]1CCC[C@@H](C(C)=O)[C@H](/C=N\O)C1	7
CO[C@@H]1CCC[C@H](C(C)=O)[C@@H](/C=N\O)C1	5
CO[C@@H]1CCC[C@@H](C(C)=O)[C@@H](/C=N/O)C1	4
CO[C@@H]1CCC[C@H](C(C)=O)[C@@H](/C=N/O)C1	0

**C4H8N2O4 (±0.8 kJ/mol)**

isomer	relative enthalpy (kJ/mol)
O=[N+]([O-])[C@@H]1OCC[C@H]1NO	2
O=[N+]([O-])[C@@H]1OCC[C@@H]1NO	0

**C6H12ClN (±0.8 kJ/mol)**

isomer	relative enthalpy (kJ/mol)
N[C@@H]1CCCC[C@@H]1Cl	3
N[C@@H]1CCCC[C@H]1Cl	0

**C17H29ClN4O2 (±4 kJ/mol)**

isomer	relative enthalpy (kJ/mol)
C=C(Cl)[C@@H]1CN(/C=N/O)CC[C@H]1NC(=O)N(C)[C@@H]1CCC[C@H](C)C1	132
CC(C)(C)C(=O)N1CN[C@@H]2CCCN[C@H]2[C@H]1C(=O)NC1(Cl)CCC1	0

**C5H8FNO2 (±1.7 kJ/mol)**

isomer	relative enthalpy (kJ/mol)
O=C1C[C@@H](O)CCN1F	94
COCC[C@@](O)(F)C#N	0

**C6H8O5S (±0.9 kJ/mol)**

isomer	relative enthalpy (kJ/mol)
CS(=O)(=O)[C@@H]1C(=O)OC[C@@H]1C=O	13
CS(=O)(=O)[C@@H]1C(=O)OC[C@H]1C=O	0

**C6H13NO3 (±0.8 kJ/mol)**

isomer	relative enthalpy (kJ/mol)
CC[C@@H](O)[C@H](O)CC(N)=O	0
CC[C@@H](O)[C@@H](O)CC(N)=O	0